Relaxed molecules, calculated positions (Å). Atoms in the order of the SMILES, hydrogens last

**CN(C)/C=C\C(F)(F)F**

Bonds of each atom but hydrogen, with their lengths:
C1: N2 1.449, H10 1.089, H11 1.094, H12 1.087
N2: C1 1.449, C3 1.447, C4 1.357
C3: N2 1.447, H13 1.092, H14 1.089, H15 1.084
C4: N2 1.357, C5 1.353, H16 1.084
C5: C4 1.353, C6 1.479, H17 1.078
C6: C5 1.479, F7 1.352, F8 1.340, F9 1.348
F7: C6 1.352
F8: C6 1.340
F9: C6 1.348

Angles: C1–N2–C3 115°, C1–N2–C4 118°, C3–N2–C4 123°, N2–C4–C5 133°, C4–C5–C6 130°, C5–C6–F7 114°, C5–C6–F8 110°, C5–C6–F9 114°, F7–C6–F8 106°, F7–C6–F9 106°, F8–C6–F9 107°

C4=C5 Z: N2 and C6 on the same side

Positions:
C1 1.048 -0.965 -1.814
N2 0.655 -0.290 -0.594
C3 0.617 1.154 -0.681
C4 -0.031 -1.001 0.336
C5 -0.816 -0.650 1.380
C6 -1.307 0.682 1.795
F7 -0.358 1.486 2.325
F8 -2.250 0.551 2.738
F9 -1.862 1.392 0.792
H10 2.001 -0.568 -2.160
H11 0.308 -0.832 -2.609
H12 1.163 -2.029 -1.623
H13 -0.278 1.515 -1.192
H14 1.494 1.483 -1.237
H15 0.658 1.592 0.310
H16 0.121 -2.068 0.223
H17 -1.161 -1.450 2.015

**N/C=C(\O)Cc1ccncc1**

Bonds of each atom but hydrogen, with their lengths:
N1: C2 1.437, H12 1.010, H13 1.012
C2: N1 1.437, C3 1.337, H14 1.080
C3: C2 1.337, O4 1.355, C5 1.496
O4: C3 1.355, H15 0.972
C5: C3 1.496, C6 1.500, H16 1.092, H17 1.092
C6: C5 1.500, C7 1.391, C11 1.391
C7: C6 1.391, C8 1.390, H18 1.082
C8: C7 1.390, N9 1.335, H19 1.083
N9: C8 1.335, C10 1.336
C10: N9 1.336, C11 1.389, H20 1.083
C11: C6 1.391, C10 1.389, H21 1.082

Angles: N1–C2–C3 117°, C2–C3–O4 121°, C2–C3–C5 127°, O4–C3–C5 112°, C3–C5–C6 114°, C5–C6–C7 121°, C5–C6–C11 122°, C7–C6–C11 117°, C6–C7–C8 119°, C7–C8–N9 124°, C8–N9–C10 117°, N9–C10–C11 124°, C6–C11–C10 119°

C2=C3 Z: N1 and O4 on the same side

Positions:
N1 2.333 2.143 0.809
C2 1.316 1.188 0.463
C3 1.587 -0.099 0.702
O4 2.768 -0.479 1.247
C5 0.696 -1.268 0.422
C6 -0.623 -0.892 -0.185
C7 -0.789 -0.812 -1.564
C8 -2.022 -0.431 -2.080
N9 -3.082 -0.128 -1.327
C10 -2.917 -0.211 -0.004
C11 -1.725 -0.582 0.605
H12 1.992 2.814 1.483
H13 2.635 2.667 -0.002
H14 0.376 1.494 0.028
H15 3.254 0.353 1.378
H16 0.541 -1.805 1.360
H17 1.235 -1.949 -0.240
H18 0.031 -1.042 -2.232
H19 -2.166 -0.364 -3.151
H20 -3.783 0.032 0.599
H21 -1.658 -0.628 1.684

**O=CC(c1ccccc1)c1ccccc1**

Bonds of each atom but hydrogen, with their lengths:
O1: C2 1.205
C2: O1 1.205, C3 1.518, H16 1.105
C3: C2 1.518, C4 1.511, C10 1.520, H17 1.091
C4: C3 1.511, C5 1.397, C9 1.393
C5: C4 1.397, C6 1.389, H18 1.082
C6: C5 1.389, C7 1.391, H19 1.081
C7: C6 1.391, C8 1.390, H20 1.080
C8: C7 1.390, C9 1.391, H21 1.081
C9: C4 1.393, C8 1.391, H22 1.083
C10: C3 1.520, C11 1.396, C15 1.396
C11: C10 1.396, C12 1.390, H23 1.081
C12: C11 1.390, C13 1.390, H24 1.081
C13: C12 1.390, C14 1.389, H25 1.081
C14: C13 1.389, C15 1.391, H26 1.080
C15: C10 1.396, C14 1.391, H27 1.081

Angles: O1–C2–C3 124°, C2–C3–C4 107°, C2–C3–C10 110°, C4–C3–C10 115°, C3–C4–C5 121°, C3–C4–C9 120°, C5–C4–C9 119°, C4–C5–C6 121°, C5–C6–C7 120°, C6–C7–C8 120°, C7–C8–C9 120°, C4–C9–C8 121°, C3–C10–C11 121°, C3–C10–C15 120°, C11–C10–C15 119°, C10–C11–C12 121°, C11–C12–C13 120°, C12–C13–C14 120°, C13–C14–C15 120°, C10–C15–C14 121°

Positions:
O1 -0.430 0.360 3.419
C2 -0.299 -0.159 2.339
C3 -0.106 0.605 1.041
C4 1.229 0.186 0.470
C5 1.409 -1.090 -0.069
C6 2.655 -1.490 -0.535
C7 3.738 -0.619 -0.471
C8 3.568 0.652 0.065
C9 2.321 1.049 0.536
C10 -1.289 0.369 0.117
C11 -1.144 0.426 -1.270
C12 -2.243 0.260 -2.104
C13 -3.503 0.026 -1.565
C14 -3.659 -0.030 -0.186
C15 -2.560 0.145 0.649
H16 -0.301 -1.259 2.232
H17 -0.064 1.661 1.310
H18 0.567 -1.766 -0.141
H19 2.780 -2.479 -0.952
H20 4.706 -0.928 -0.837
H21 4.404 1.335 0.117
H22 2.191 2.037 0.959
H23 -0.166 0.598 -1.698
H24 -2.112 0.310 -3.176
H25 -4.356 -0.110 -2.215
H26 -4.634 -0.206 0.244
H27 -2.700 0.116 1.721

**CN(/C=C\C(=O)O)CCO**

Bonds of each atom but hydrogen, with their lengths:
C1: N2 1.449, H11 1.091, H12 1.090, H13 1.087
N2: C1 1.449, C3 1.340, C8 1.449
C3: N2 1.340, C4 1.370, H14 1.084
C4: C3 1.370, C5 1.440, H15 1.078
C5: C4 1.440, O6 1.224, O7 1.354
O6: C5 1.224
O7: C5 1.354, H16 0.965
C8: N2 1.449, C9 1.526, H17 1.083, H18 1.094
C9: C8 1.526, O10 1.403, H19 1.096, H20 1.091
O10: C9 1.403, H21 0.968

Angles: C1–N2–C3 119°, C1–N2–C8 116°, C3–N2–C8 125°, N2–C3–C4 134°, C3–C4–C5 131°, C4–C5–O6 130°, C4–C5–O7 111°, O6–C5–O7 119°, N2–C8–C9 113°, C8–C9–O10 113°

C3=C4 Z: N2 and C5 on the same side

Positions:
C1 2.251 -0.494 -0.695
N2 0.811 -0.469 -0.537
C3 0.063 0.147 -1.463
C4 -1.247 0.543 -1.520
C5 -2.222 0.730 -0.477
O6 -2.079 0.694 0.738
O7 -3.434 1.039 -0.995
C8 0.306 -1.034 0.698
C9 0.723 -0.234 1.929
O10 0.443 1.135 1.806
H11 2.727 0.265 -0.073
H12 2.633 -1.474 -0.410
H13 2.509 -0.304 -1.734
H14 0.623 0.327 -2.374
H15 -1.578 0.866 -2.494
H16 -4.003 1.204 -0.233
H17 -0.774 -1.091 0.633
H18 0.700 -2.051 0.789
H19 0.230 -0.679 2.801
H20 1.799 -0.320 2.085
H21 -0.482 1.201 1.528

**COC(=O)CC[N+](=O)[O-]**

Bonds of each atom but hydrogen, with their lengths:
C1: O2 1.433, H10 1.083, H11 1.086, H12 1.087
O2: C1 1.433, C3 1.335
C3: O2 1.335, O4 1.205, C5 1.507
O4: C3 1.205
C5: C3 1.507, C6 1.506, H13 1.092, H14 1.086
C6: C5 1.506, N7 1.501, H15 1.087, H16 1.085
N7: C6 1.501, O8 1.218, O9 1.221
O8: N7 1.218
O9: N7 1.221

Angles: C1–O2–C3 114°, O2–C3–O4 124°, O2–C3–C5 111°, O4–C3–C5 124°, C3–C5–C6 111°, C5–C6–N7 112°, C6–N7–O8 116°, C6–N7–O9 118°, O8–N7–O9 126°

Positions:
C1 -2.263 1.086 -1.348
O2 -1.299 1.175 -0.292
C3 -0.213 0.420 -0.471
O4 -0.022 -0.273 -1.438
C5 0.759 0.573 0.670
C6 1.720 -0.585 0.728
N7 1.032 -1.866 1.102
O8 1.731 -2.863 1.115
O9 -0.157 -1.828 1.375
H10 -3.075 1.741 -1.056
H11 -2.611 0.062 -1.447
H12 -1.824 1.409 -2.288
H13 1.331 1.487 0.498
H14 0.214 0.696 1.601
H15 2.492 -0.448 1.481
H16 2.184 -0.785 -0.232

**CC/C=C/C=C\c1ccncc1**

Bonds of each atom but hydrogen, with their lengths:
C1: C2 1.520, H13 1.091, H14 1.089, H15 1.088
C2: C1 1.520, C3 1.497, H16 1.094, H17 1.094
C3: C2 1.497, C4 1.341, H18 1.086
C4: C3 1.341, C5 1.452, H19 1.081
C5: C4 1.452, C6 1.346, H20 1.085
C6: C5 1.346, C7 1.469, H21 1.083
C7: C6 1.469, C8 1.397, C12 1.396
C8: C7 1.397, C9 1.388, H22 1.081
C9: C8 1.388, N10 1.336, H23 1.082
N10: C9 1.336, C11 1.335
C11: N10 1.335, C12 1.389, H24 1.083
C12: C7 1.396, C11 1.389, H25 1.080

Angles: C1–C2–C3 115°, C2–C3–C4 126°, C3–C4–C5 122°, C4–C5–C6 127°, C5–C6–C7 127°, C6–C7–C8 120°, C6–C7–C12 123°, C8–C7–C12 117°, C7–C8–C9 120°, C8–C9–N10 124°, C9–N10–C11 116°, N10–C11–C12 124°, C7–C12–C11 119°

C3=C4 E: C2 and C5 on opposite sides
C5=C6 Z: C4 and C7 on the same side

Positions:
C1 1.171 -2.195 -2.206
C2 -0.196 -2.835 -2.030
C3 -1.117 -2.122 -1.090
C4 -0.845 -0.984 -0.434
C5 -1.815 -0.346 0.438
C6 -1.636 0.763 1.180
C7 -0.396 1.536 1.327
C8 -0.449 2.930 1.392
C9 0.727 3.655 1.530
N10 1.938 3.099 1.622
C11 1.983 1.765 1.586
C12 0.866 0.951 1.445
H13 1.704 -2.140 -1.256
H14 1.086 -1.184 -2.602
H15 1.779 -2.777 -2.896
H16 -0.079 -3.865 -1.679
H17 -0.693 -2.919 -3.001
H18 -2.090 -2.580 -0.938
H19 0.112 -0.500 -0.573
H20 -2.802 -0.797 0.450
H21 -2.496 1.163 1.703
H22 -1.398 3.444 1.324
H23 0.697 4.736 1.571
H24 2.967 1.322 1.679
H25 0.979 -0.123 1.459